# Computed conformers of O=C(Nc1cccc2c1NCC2)[C@@H]1C[C@@H]2CCCC[C@H]21 (gas phase, atoms numbered as in the SMILES, hydrogens last, ±0.4 kJ/mol)

conformer  shape                                                                                                                                  energy above the lowest (kJ/mol)
1          O1-C2-N3-C4 -4°; C2-N3-C4-C5 -137°; O1-C2-C13-C14 53°; C14 on C15 equatorial; C13 on C20 equatorial; hydrogen bond N10-H···O1 1.95 Å   0.00
2          O1-C2-N3-C4 -2°; C2-N3-C4-C5 -139°; O1-C2-C13-C14 136°; C14 on C15 equatorial; C13 on C20 equatorial; hydrogen bond N10-H···O1 1.95 Å  3.03
3          O1-C2-N3-C4 5°; C2-N3-C4-C5 6°; O1-C2-C13-C14 41°; C14 on C15 equatorial; C13 on C20 equatorial                                        12.49
4          O1-C2-N3-C4 -4°; C2-N3-C4-C5 -5°; O1-C2-C13-C14 58°; C14 on C15 equatorial; C13 on C20 equatorial                                      12.72
5          O1-C2-N3-C4 3°; C2-N3-C4-C5 4°; O1-C2-C13-C14 -16°; C14 on C15 equatorial; C13 on C20 equatorial                                       14.46